# Reaction enthalpies from bond strengths (calculated, gas phase, 298.15 K, bond dissociation enthalpies in kJ/mol, machine-learned potential, ±2 kJ/mol)

N#Cc1ccc(N)cn1 + hydrogen sulfide (S) -> NS + 2-cyanopyridine (N#Cc1ccccn1)
Broken: N-C in N#Cc1ccc(N)cn1 445.9, S-H in hydrogen sulfide (S) 380.5
Formed: N-S in NS 278.6, C-H in 2-cyanopyridine (N#Cc1ccccn1) 476.6
ΔH = 826.4 - 755.2 = 71.2 kJ/mol

COC(=O)COC(=O)NCOC(C)=O + ammonia (N) -> COC(=O)CN + CC(=O)OCNC(=O)O
Broken: C-O in COC(=O)COC(=O)NCOC(C)=O 352.5, N-H in ammonia (N) 448.6
Formed: C-N in COC(=O)CN 344.8, O-H in CC(=O)OCNC(=O)O 463.3
ΔH = 801.1 - 808.1 = -7.0 kJ/mol

CC(=O)CC(=O)C=CCC(=O)O + methane (C) -> CC=CCC(=O)O + CC(=O)CC=O
Broken: C-C in CC(=O)CC(=O)C=CCC(=O)O 409.6, C-H in methane (C) 438.0
Formed: C-C in CC=CCC(=O)O 426.6, C-H in CC(=O)CC=O 372.3
ΔH = 847.6 - 798.9 = 48.7 kJ/mol

C=CC=Cc1ccc([N+](=O)[O-])cc1 + methane (C) -> C=CC=C(C)c1ccc([N+](=O)[O-])cc1 + hydrogen ([H][H])
Broken: C-H in C=CC=Cc1ccc([N+](=O)[O-])cc1 436.7, C-H in methane (C) 438.0
Formed: C-C in C=CC=C(C)c1ccc([N+](=O)[O-])cc1 389.6, H-H in hydrogen ([H][H]) 435.4
ΔH = 874.7 - 825.0 = 49.7 kJ/mol